## Bonds broken and formed, computed (isolated molecules, 298.15 K, bond dissociation enthalpies in kcal/mol, from a machine-learned potential, ±0.6 kcal/mol)

COCNC(=O)c1cccc(C(C)=O)c1 + ClCl -> COC(Cl)NC(=O)c1cccc(C(C)=O)c1 + Cl: ΔH -31.7 kcal/mol
  broken: C-H in COCNC(=O)c1cccc(C(C)=O)c1 94.1, Cl-Cl in ClCl 57.8
  formed: C-Cl in COC(Cl)NC(=O)c1cccc(C(C)=O)c1 80.6, H-Cl in Cl 103.0